A distorted molecule, calculated positions (nm) and forces (kJ/mol/nm, ±9). Atoms in the order of the SMILES, hydrogens last

## CC#CC/C(Cc1ccccc1)=N/C

Energy above the relaxed shape: 61.7 kJ/mol

atom x y z Fx Fy Fz
C1 0.0848 0.3778 -0.2167 -240 1200 -1014
C2 0.0147 0.2968 -0.1201 -1461 -1954 1665
C3 -0.0461 0.2238 -0.0412 1842 2112 -2464
C4 -0.1170 0.1376 0.0476 -494 -421 1009
C5 -0.1582 0.0053 -0.0137 1131 966 161
C6 -0.0460 -0.0703 -0.0754 -427 -1123 -728
C7 0.0582 -0.1069 0.0225 1698 267 929
C8 0.1902 -0.0516 0.0154 -487 -575 124
C9 0.2873 -0.0858 0.1113 129 518 -174
C10 0.2564 -0.1715 0.2200 1634 1763 -1812
C11 0.1319 -0.2205 0.2216 -2530 -2134 2243
C12 0.0307 -0.1913 0.1294 962 326 -273
N13 -0.2776 -0.0299 -0.0038 -1447 510 31
C14 -0.3255 -0.1502 -0.0645 652 -2498 3657
H15 0.1736 0.4222 -0.1731 264 -91 20
H16 0.1127 0.3241 -0.3094 -130 82 614
H17 0.0225 0.4652 -0.2492 347 -748 259
H18 -0.2053 0.1878 0.0844 -365 35 61
H19 -0.0547 0.1191 0.1353 96 -159 51
H20 -0.0009 -0.0171 -0.1568 131 593 -402
H21 -0.0869 -0.1612 -0.1194 65 -81 -41
H22 0.2109 0.0154 -0.0692 140 -248 532
H23 0.3875 -0.0407 0.1056 -533 -246 -83
H24 0.3327 -0.1910 0.2933 -108 -220 180
H25 0.1051 -0.2863 0.3091 144 609 -1046
H26 -0.0661 -0.2350 0.1407 -444 -188 106
H27 -0.2612 -0.2404 -0.0282 -925 1190 -820
H28 -0.3274 -0.1482 -0.1664 118 173 -2675
H29 -0.4263 -0.1746 -0.0282 241 342 -112